Computed bonds broken and formed (gas phase, 298.15 K, bond dissociation enthalpies in kJ/mol, machine-learned potential, ±2 kJ/mol):

C=CC(CN)SC#N + ClCl -> NCCl + C=CC(Cl)SC#N; broken C-C in C=CC(CN)SC#N 286.6, Cl-Cl in ClCl 242.0; formed C-Cl in NCCl 342.8, C-Cl in C=CC(Cl)SC#N 273.2; ΔH 528.6 - 616.0 = -87.4 kJ/mol

C=CC(SC#N)C(=O)OC + [H][H] -> COC=O + C=CCSC#N; broken C-C in C=CC(SC#N)C(=O)OC 312.2, H-H in [H][H] 435.4; formed C-H in COC=O 415.9, C-H in C=CCSC#N 355.8; ΔH 747.6 - 771.7 = -24.1 kJ/mol